**Effects of one substituent, computed (isolated molecules, 298.15 K, from a machine-learned potential, ±1.9 kJ/mol)**

Bond dissociation enthalpy

substituent: molecule; product; bond dissociation enthalpy (kJ/mol)
- hydroxy: NC(Cl)C(=O)NCO; N[CH]Cl + O=[C]NCO; 350
- carbamoyl: NC(=O)CNC(=O)C(N)Cl; NC(=O)CN[C]=O + N[CH]Cl; 349
- cyclopropyl: NC(Cl)C(=O)NCC1CC1; N[CH]Cl + O=[C]NCC1CC1; 348
- cyano: N#CCNC(=O)C(N)Cl; N#CCN[C]=O + N[CH]Cl; 349
- benzyl: NC(Cl)C(=O)NCCc1ccccc1; N[CH]Cl + O=[C]NCCc1ccccc1; 352
- chloro: NC(Cl)C(=O)NCCl; N[CH]Cl + O=[C]NCCl; 348
- mercapto: NC(Cl)C(=O)NCS; N[CH]Cl + O=[C]NCS; 348
- amino: NCNC(=O)C(N)Cl; NCN[C]=O + N[CH]Cl; 346

substituent: molecule; product; bond dissociation enthalpy (kJ/mol)
- mercapto: COCOCS; COCO[CH]S + [H]; 398
- acetoxy: COCOCOC(C)=O; COCO[CH]OC(C)=O + [H]; 413
- benzyl: COCOCCc1ccccc1; COCO[CH]Cc1ccccc1 + [H]; 401
- methoxycarbonyl: COCOCC(=O)OC; COCO[CH]C(=O)OC + [H]; 373
- ethynyl: C#CCOCOC; C#C[CH]OCOC + [H]; 359
- methoxy: COCOCOC; CO[CH]OCOC + [H]; 414
- 2-thienyl: COCOCc1cccs1; COCO[CH]c1cccs1 + [H]; 360
- 4-nitrophenyl: COCOCc1ccc([N+](=O)[O-])cc1; COCO[CH]c1ccc([N+](=O)[O-])cc1 + [H]; 341

Hydrogenation of the C=O bond with [H][H]

substituent: molecule; product; reaction enthalpy (kJ/mol)
- vinyl: C=CC(=O)Cc1ccc(Cl)cc1; C=CC(O)Cc1ccc(Cl)cc1; -60
- carboxy: O=C(O)C(=O)Cc1ccc(Cl)cc1; O=C(O)C(O)Cc1ccc(Cl)cc1; -86
- aminomethyl: NCC(=O)Cc1ccc(Cl)cc1; NCC(O)Cc1ccc(Cl)cc1; -70
- methoxycarbonyl: COC(=O)C(=O)Cc1ccc(Cl)cc1; COC(=O)C(O)Cc1ccc(Cl)cc1; -96
- tert-butyl: CC(C)(C)C(=O)Cc1ccc(Cl)cc1; CC(C)(C)C(O)Cc1ccc(Cl)cc1; -65
- dimethylphosphino: CP(C)C(=O)Cc1ccc(Cl)cc1; CP(C)C(O)Cc1ccc(Cl)cc1; -63
- H: O=CCc1ccc(Cl)cc1; OCCc1ccc(Cl)cc1; -78